Conformers, computed (gas phase, atoms numbered as in the SMILES, hydrogens last, ±0.4 kJ/mol)

NN[C@@H]1[C@@H](OC(F)(F)F)NC[C@@H]1Br

| conformer | shape | relative energy (kJ/mol) |
| --- | --- | --- |
| 1 | H14-N1-N2-C3 92°; N1-N2-C3-C4 -173°; C3-C4-O5-C6 -152°; C4-O5-C6-F7 -172° | 0.00 |
| 2 | H14-N1-N2-C3 91°; N1-N2-C3-C4 60°; C3-C4-O5-C6 -96°; C4-O5-C6-F7 178° | 0.09 |
| 3 | H14-N1-N2-C3 29°; N1-N2-C3-C4 -64°; C3-C4-O5-C6 90°; C4-O5-C6-F7 -162° | 8.90 |
| 4 | H14-N1-N2-C3 -85°; N1-N2-C3-C4 -176°; C3-C4-O5-C6 91°; C4-O5-C6-F7 -44° | 10.05 |

NN[C@@H]1[C@H](Br)CN[C@@H]1OC(F)(F)F

| conformer | shape | relative energy (kJ/mol) |
| --- | --- | --- |
| 1 | H14-N1-N2-C3 91°; N1-N2-C3-C4 -65°; N7-C8-O9-C10 89°; C8-O9-C10-F11 62° | 0.00 |
| 2 | H14-N1-N2-C3 -78°; N1-N2-C3-C4 -64°; N7-C8-O9-C10 91°; C8-O9-C10-F11 -176° | 7.35 |
| 3 | H14-N1-N2-C3 85°; N1-N2-C3-C4 -83°; N7-C8-O9-C10 93°; C8-O9-C10-F11 -175° | 21.57 |
| 4 | H14-N1-N2-C3 -83°; N1-N2-C3-C4 -165°; N7-C8-O9-C10 138°; C8-O9-C10-F11 57° | 28.05 |

CCc1ccnc2c(F)ccc(C#C[C@@H]3CCNC3)c12

| conformer | shape | relative energy (kJ/mol) |
| --- | --- | --- |
| 1 | C1-C2-C3-C4 -96° | 0.00 |
| 2 | C1-C2-C3-C4 98° | 1.19 |
| 3 | C1-C2-C3-C4 97° | 3.25 |
| 4 | C1-C2-C3-C4 97° | 3.63 |
| 5 | C1-C2-C3-C4 97° | 3.81 |